Vibrations, calculated (isolated molecules, harmonic)

CN(/C=C\c1cccs1)CCCO, C10H15NOS

Harmonic vibrations (cm^-1): 24, 50, 72, 99, 138, 153, 187, 205, 233, 277, 314, 321, 382, 422, 456, 521, 538, 553, 591, 664, 669, 709, 732, 756, 770, 831, 865, 869, 883, 914, 928, 931, 949, 1015, 1055, 1066, 1093, 1105, 1116, 1145, 1156, 1183, 1220, 1245, 1267, 1279, 1314, 1351, 1382, 1391, 1400, 1415, 1438, 1461, 1467, 1482, 1485, 1501, 1511, 1518, 1524, 1569, 1684, 2975, 2983, 2997, 3043, 3085, 3091, 3107, 3118, 3141, 3152, 3179, 3214, 3226, 3254, 3657
Zero-point energy: 6.451 eV
Entropy at 298.15 K (vibrations below 60 cm^-1 counted as 60): 479.3 J/(mol K)
Rotational constants (GHz): 1.116, 0.478, 0.386

N#Cc1ccc([C@H](O)CC(=O)CF)cc1, C11H10FNO2

Harmonic vibrations (cm^-1): 28, 41, 55, 75, 85, 110, 143, 193, 217, 255, 279, 366, 406, 424, 462, 477, 514, 528, 537, 558, 562, 590, 654, 729, 741, 815, 839, 845, 861, 895, 959, 978, 998, 1040, 1079, 1100, 1116, 1136, 1175, 1195, 1208, 1222, 1232, 1246, 1275, 1321, 1342, 1353, 1386, 1397, 1429, 1439, 1452, 1481, 1550, 1614, 1663, 1766, 2282, 3012, 3044, 3070, 3088, 3129, 3174, 3204, 3210, 3226, 3794
Zero-point energy: 5.187 eV
Entropy at 298.15 K (vibrations below 60 cm^-1 counted as 60): 500.9 J/(mol K)
Rotational constants (GHz): 1.440, 0.245, 0.224

C(=N/c1cccc2ncncc12)/c1ccccc1, C15H11N3

Harmonic vibrations (cm^-1): 17, 34, 56, 114, 133, 180, 187, 245, 277, 376, 405, 408, 451, 466, 471, 482, 519, 563, 585, 619, 629, 662, 703, 719, 740, 764, 768, 828, 837, 859, 869, 901, 910, 931, 952, 976, 992, 996, 1012, 1012, 1016, 1029, 1050, 1080, 1108, 1128, 1171, 1176, 1204, 1220, 1224, 1262, 1281, 1326, 1333, 1358, 1400, 1405, 1427, 1442, 1478, 1492, 1517, 1531, 1613, 1620, 1628, 1649, 1654, 1698, 3102, 3173, 3175, 3187, 3188, 3188, 3199, 3201, 3209, 3217, 3217
Zero-point energy: 6.151 eV
Entropy at 298.15 K (vibrations below 60 cm^-1 counted as 60): 482.1 J/(mol K)
Rotational constants (GHz): 0.858, 0.265, 0.257

Cc1c(OCc2ccnnc2)ncc(OC(F)(F)F)c1O, C12H10F3N3O3

Harmonic vibrations (cm^-1): 15, 23, 26, 37, 64, 70, 76, 127, 159, 168, 208, 237, 245, 283, 298, 328, 345, 376, 398, 437, 451, 469, 479, 508, 510, 534, 594, 609, 635, 660, 677, 683, 701, 734, 760, 773, 796, 838, 850, 890, 926, 942, 947, 994, 1006, 1035, 1045, 1058, 1064, 1072, 1119, 1166, 1178, 1225, 1239, 1249, 1255, 1287, 1291, 1305, 1314, 1315, 1342, 1358, 1380, 1420, 1424, 1458, 1484, 1488, 1496, 1503, 1529, 1602, 1639, 1646, 1675, 3052, 3072, 3114, 3124, 3160, 3171, 3189, 3203, 3207, 3800
Zero-point energy: 5.991 eV
Entropy at 298.15 K (vibrations below 60 cm^-1 counted as 60): 583.2 J/(mol K)
Rotational constants (GHz): 0.500, 0.176, 0.148

O=C(NC[N+](=O)[O-])NC[N+](=O)[O-], C3H6N4O5

Harmonic vibrations (cm^-1): 32, 43, 50, 55, 80, 94, 246, 295, 326, 353, 357, 500, 508, 524, 562, 571, 619, 700, 731, 734, 785, 898, 899, 909, 1072, 1121, 1162, 1249, 1252, 1303, 1308, 1359, 1365, 1409, 1411, 1466, 1469, 1530, 1572, 1634, 1634, 1803, 3128, 3128, 3203, 3204, 3622, 3626
Zero-point energy: 3.465 eV
Entropy at 298.15 K (vibrations below 60 cm^-1 counted as 60): 453.4 J/(mol K)
Rotational constants (GHz): 2.873, 0.397, 0.392

FC(F)(F)N1CCCNC1, C5H9F3N2

Harmonic vibrations (cm^-1): 70, 103, 207, 248, 265, 326, 389, 425, 458, 479, 539, 599, 604, 704, 782, 816, 880, 901, 930, 986, 1015, 1048, 1074, 1141, 1150, 1189, 1193, 1223, 1257, 1293, 1301, 1353, 1370, 1386, 1398, 1407, 1434, 1482, 1495, 1507, 1510, 1521, 2982, 3004, 3034, 3045, 3096, 3106, 3129, 3146, 3523
Zero-point energy: 4.186 eV
Entropy at 298.15 K (vibrations below 60 cm^-1 counted as 60): 383.1 J/(mol K)
Rotational constants (GHz): 2.587, 0.942, 0.815